Geometry and vibrations (calculated, isolated molecules, Å, at the energy minimum):

C=CCCc1cccc(OC)c1, C11H14O:

26
C=CCCc1cccc(OC)c1 C11H14O
H 2.787 -2.513 0.496
H -5.061 2.433 -1.558
H -2.087 0.231 -1.535
C -0.309 -0.169 0.522
H -2.961 2.994 -0.481
C 1.936 -1.851 0.500
O 3.294 0.165 0.615
H -2.362 0.240 0.946
C 0.648 -2.381 0.451
H 4.460 -1.318 1.480
H 5.294 0.024 0.667
C 4.448 -0.652 0.615
H -1.020 1.620 -1.411
C -0.466 -1.557 0.460
C -3.068 2.041 -0.989
H 4.511 -1.245 -0.299
C 2.092 -0.469 0.559
C -4.228 1.745 -1.573
H -1.459 -1.984 0.426
C 0.971 0.362 0.570
H 1.127 1.432 0.624
C -1.508 0.736 0.483
H 0.523 -3.455 0.410
H -1.309 1.640 1.062
C -1.882 1.130 -0.952
H -4.371 0.802 -2.086

Frequencies (harmonic, cm-1): 22, 55, 72, 94, 112, 214, 236, 260, 276, 287, 342, 427, 458, 469, 544, 580, 634, 651, 710, 755, 780, 791, 882, 890, 926, 935, 950, 981, 999, 1013, 1024, 1046, 1087, 1104, 1129, 1183, 1184, 1194, 1218, 1227, 1276, 1298, 1314, 1324, 1335, 1352, 1373, 1458, 1476, 1487, 1493, 1504, 1506, 1519, 1528, 1634, 1662, 1694, 3021, 3028, 3041, 3072, 3089, 3095, 3137, 3145, 3157, 3176, 3183, 3194, 3223, 3234
Zero-point energy: 139.8 kcal/mol
Entropy at 298.15 K (vibrations below 60 cm^-1 counted as 60): 456.0 J/(mol K)
Rotational constants (GHz): 2.354, 0.392, 0.351

C=CCCc1cccc(S(C)(=O)=O)c1, C11H14O2S:

28
C=CCCc1cccc(S(C)(=O)=O)c1 C11H14O2S
H 2.443 -1.350 1.428
H -0.078 1.574 -3.071
O -2.559 1.920 -2.700
H 2.133 -1.181 3.152
H -1.071 0.824 1.020
C 1.599 1.275 -1.737
H 3.037 0.945 -0.184
H -0.720 -3.208 0.954
C 1.984 1.010 -0.427
S -2.406 1.234 -1.451
H -3.862 -0.499 -1.949
C 1.707 -1.012 2.161
H 2.395 1.030 2.223
H -2.214 -0.841 -2.553
O -3.123 1.666 -0.287
C -0.309 0.932 0.259
H -2.588 -1.024 -0.808
H 0.714 0.833 2.696
C -0.688 1.182 -1.055
H 0.946 -2.836 0.243
C -2.800 -0.469 -1.718
C 0.251 1.359 -2.064
H -0.313 -1.651 2.769
C 0.450 -1.809 2.013
C 1.472 0.499 1.985
C 0.210 -2.661 1.017
C 1.040 0.838 0.587
H 2.349 1.419 -2.502

Frequencies (harmonic, cm-1): 20, 30, 54, 76, 108, 142, 160, 216, 253, 264, 283, 313, 349, 359, 425, 435, 445, 494, 535, 542, 607, 659, 693, 709, 774, 813, 849, 853, 916, 936, 944, 954, 975, 975, 986, 1003, 1015, 1020, 1034, 1089, 1112, 1130, 1183, 1186, 1220, 1245, 1249, 1317, 1324, 1339, 1350, 1351, 1373, 1378, 1457, 1458, 1462, 1464, 1489, 1498, 1515, 1627, 1649, 1694, 3033, 3044, 3058, 3080, 3095, 3136, 3145, 3165, 3171, 3173, 3192, 3198, 3214, 3232
Zero-point energy: 143.4 kcal/mol
Entropy at 298.15 K (vibrations below 60 cm^-1 counted as 60): 497.3 J/(mol K)
Rotational constants (GHz): 0.986, 0.411, 0.346

C=CCCc1cccc([S@@](C)=O)c1, C11H14OS:

27
C=CCCc1cccc([S@@](C)=O)c1 C11H14OS
H 2.266 -2.089 0.111
O -3.371 0.334 1.080
H -0.878 1.931 3.036
H 1.006 -2.454 -2.010
C 0.138 -0.809 2.415
H 1.319 -0.638 -3.569
H 1.759 2.039 -1.321
H 2.104 -1.655 2.534
C 0.798 2.008 -1.818
H -1.361 2.243 1.335
S -2.393 0.283 2.192
C 0.385 0.908 -2.446
C -1.701 1.941 2.324
H -0.544 -1.666 -2.262
C -0.829 -0.733 0.194
H -0.589 0.909 -2.925
C 0.319 -1.314 -0.343
H 0.052 -0.629 3.479
C 1.284 -1.387 1.883
H -2.501 2.589 2.673
C 0.447 -1.536 -1.823
C 1.162 -0.367 -2.522
C 1.371 -1.632 0.516
H 2.146 -0.223 -2.072
H 0.191 2.901 -1.787
C -0.902 -0.476 1.554
H -1.677 -0.475 -0.428

Frequencies (harmonic, cm-1): 22, 36, 56, 77, 116, 145, 159, 233, 251, 269, 319, 334, 358, 371, 431, 454, 490, 527, 599, 655, 683, 694, 713, 798, 843, 852, 918, 930, 935, 952, 955, 976, 980, 993, 1014, 1019, 1036, 1087, 1090, 1124, 1128, 1182, 1219, 1240, 1246, 1312, 1324, 1328, 1340, 1350, 1373, 1452, 1457, 1462, 1468, 1488, 1498, 1512, 1625, 1645, 1694, 3030, 3041, 3043, 3078, 3094, 3138, 3146, 3151, 3156, 3169, 3174, 3183, 3200, 3235
Zero-point energy: 139.6 kcal/mol
Entropy at 298.15 K (vibrations below 60 cm^-1 counted as 60): 486.5 J/(mol K)
Rotational constants (GHz): 0.989, 0.489, 0.403

C=CCCc1cccc(SC)c1, C11H14S:

26
C=CCCc1cccc(SC)c1 C11H14S
H -1.096 4.510 -1.575
C -1.223 0.280 -1.807
H -0.869 -1.921 1.291
H -1.809 2.334 -1.673
H -1.209 -4.247 1.894
H 1.388 -1.051 2.067
H 1.622 1.169 0.628
C 1.335 -1.916 1.401
S 0.196 3.516 0.206
C -0.331 -0.704 -1.402
H -0.435 -1.717 -1.767
H 2.674 -1.061 -0.051
H -2.021 0.035 -2.493
H 2.098 -2.625 1.727
C -0.075 1.910 -0.458
H -2.121 4.068 -0.181
C -1.105 1.586 -1.341
H 0.615 -4.486 2.061
C 0.703 -0.392 -0.518
H -1.045 5.471 -0.089
C 1.655 -1.450 -0.028
C 0.821 0.915 -0.057
C -1.158 4.467 -0.490
C -0.215 -3.828 1.838
C -0.015 -2.552 1.512
H 1.619 -2.311 -0.698

Frequencies (harmonic, cm-1): 24, 38, 55, 94, 128, 172, 195, 227, 257, 296, 340, 393, 428, 431, 457, 524, 592, 671, 689, 710, 749, 785, 838, 845, 896, 902, 932, 934, 976, 987, 987, 1011, 1014, 1020, 1032, 1112, 1123, 1138, 1185, 1198, 1238, 1266, 1307, 1321, 1341, 1355, 1362, 1368, 1454, 1460, 1477, 1488, 1495, 1497, 1517, 1620, 1643, 1693, 3026, 3041, 3045, 3078, 3092, 3135, 3140, 3147, 3154, 3156, 3178, 3194, 3215, 3233
Zero-point energy: 137.4 kcal/mol
Entropy at 298.15 K (vibrations below 60 cm^-1 counted as 60): 468.1 J/(mol K)
Rotational constants (GHz): 1.695, 0.386, 0.357

C=CCCc1cccc([SiH3])c1, C10H14Si:

25
C=CCCc1cccc([SiH3])c1 C10H14Si
H -0.906 -2.589 3.799
H -0.400 0.088 -4.252
H 0.854 -3.558 1.490
C 0.057 1.621 0.845
H -1.026 -1.142 1.863
H -1.297 2.331 -4.290
C -0.290 -1.687 1.270
H 1.622 -1.307 0.349
H -0.699 3.622 0.677
C 0.436 0.460 0.174
H 1.067 1.975 -4.402
H 0.632 -0.470 -1.739
H 0.150 -4.105 3.745
Si -0.192 1.481 -3.807
C 0.884 -0.756 0.935
H 0.128 1.658 1.925
H -0.780 -1.976 0.336
C -0.216 -3.217 3.250
C -0.498 2.685 -1.243
C 0.159 -2.906 2.010
C -0.408 2.728 0.143
H 1.371 -0.456 1.864
H -0.866 3.551 -1.778
C 0.340 0.434 -1.217
C -0.122 1.535 -1.946

Frequencies (harmonic, cm-1): 15, 22, 56, 84, 100, 149, 169, 255, 282, 348, 391, 419, 430, 511, 584, 651, 663, 681, 703, 725, 780, 808, 885, 917, 931, 936, 945, 952, 958, 973, 995, 998, 1016, 1023, 1046, 1096, 1118, 1148, 1194, 1225, 1244, 1284, 1298, 1318, 1328, 1349, 1372, 1445, 1459, 1487, 1504, 1516, 1623, 1641, 1694, 2244, 2250, 2254, 3026, 3039, 3070, 3093, 3138, 3146, 3146, 3166, 3171, 3197, 3235
Zero-point energy: 128.5 kcal/mol
Entropy at 298.15 K (vibrations below 60 cm^-1 counted as 60): 462.6 J/(mol K)
Rotational constants (GHz): 2.003, 0.410, 0.355

C=CCc1cccc(CC(C)C)c1, C13H18:

31
C=CCc1cccc(CC(C)C)c1 C13H18
H 3.940 0.696 -1.825
H 2.683 1.393 2.026
H 4.594 1.364 0.398
C -1.995 0.261 0.489
H -1.337 1.966 -1.622
H -1.666 0.825 -2.926
C 0.572 -2.478 1.051
H 0.610 -3.558 1.060
C 0.469 0.286 1.042
C 3.689 0.782 0.259
H 2.660 -2.247 1.500
H -1.927 1.311 0.787
H -4.106 0.726 -2.217
H -3.792 1.840 -0.888
H -1.526 -2.406 0.608
H -2.791 -0.189 1.088
C 1.725 -1.741 1.301
C -2.398 0.194 -0.989
C 1.684 -0.349 1.298
C -0.630 -1.829 0.796
H 3.602 -0.081 2.197
C -3.788 0.787 -1.177
C -0.696 -0.434 0.790
H -0.385 0.488 -1.758
H -4.526 0.269 -0.564
H 0.432 1.370 1.037
C 2.933 0.456 1.520
C -1.384 0.905 -1.876
C 3.337 0.418 -0.973
H -2.428 -0.862 -1.277
H 2.444 -0.163 -1.158

Frequencies (harmonic, cm-1): 28, 30, 62, 92, 107, 128, 225, 244, 253, 264, 273, 312, 387, 395, 416, 439, 464, 534, 561, 614, 676, 716, 754, 815, 837, 879, 905, 914, 926, 931, 936, 944, 965, 978, 983, 992, 1018, 1022, 1079, 1096, 1127, 1152, 1182, 1192, 1203, 1205, 1250, 1269, 1317, 1325, 1337, 1344, 1367, 1373, 1378, 1406, 1421, 1450, 1479, 1484, 1487, 1494, 1501, 1510, 1515, 1526, 1637, 1657, 1690, 3016, 3022, 3024, 3025, 3028, 3060, 3068, 3096, 3101, 3109, 3115, 3143, 3154, 3155, 3167, 3176, 3197, 3240
Zero-point energy: 172.1 kcal/mol
Entropy at 298.15 K (vibrations below 60 cm^-1 counted as 60): 484.1 J/(mol K)
Rotational constants (GHz): 1.293, 0.464, 0.390